Heats of reaction (computed, isolated molecules, 298.15 K, machine-learned potential, ±3 kJ/mol)

reaction: type | reaction enthalpy (kJ/mol) | Gibbs energy of reaction (kJ/mol)
OB(O)N=CC=Cc1ccccc1 + hydrogen bromide (Br) -> OB(O)N=CC(Br)Cc1ccccc1: addition of hydrogen bromide to the C=C bond | -47.4 | 0.6
CCc1cccc(S(C)(=O)=O)c1 + chlorine (ClCl) -> CCc1cccc(S(=O)(=O)CCl)c1 + hydrogen chloride (Cl): chlorination of a saturated carbon | -97.7 | -94.6
C=CC=C(C(=O)O)C(=O)C=C + bromine (BrBr) -> C=CC(=O)C(Br)(C(=O)O)C(Br)C=C: addition of bromine to the C=C bond | -49.7 | -2.8
CC(=O)c1ccc(Cl)[nH]1 + chlorine (ClCl) -> CC(=O)c1cc(Cl)c(Cl)[nH]1 + hydrogen chloride (Cl): chlorination of the aromatic ring | -108.4 | -106.7
C#CCC(=O)N(C)CO + methane (C) -> acetylene (C#C) + CCC(=O)N(C)CO: exchange of groups with methane | 20.4 | 20.4
CCOC1CCCCC1C(=O)O + methanol (CO) -> CCOC1CCCCC1C(=O)OC + water (O): esterification with methanol | -21.3 | -15.6
NC(=O)c1ccc2nc(C=O)[nH]c2c1 + water (O) -> ammonia (N) + O=Cc1nc2ccc(C(=O)O)cc2[nH]1: hydrolysis of the C(=O)-N bond | 0.1 | 0.6
CC(=O)C(=O)CS(C)=O + methanol (CO) -> COC(O)(CS(C)=O)C(C)=O: addition of methanol to the carbonyl group | -57.0 | 0.5
CC(=O)OC(C)(C)CC1CC1 + chlorine (ClCl) -> CC(C)(CC1CC1)OC(=O)CCl + hydrogen chloride (Cl): chlorination of a saturated carbon | -99.4 | -95.5
Fc1cccc(Cl)n1 + nitric acid (O[N+](=O)[O-]) -> O=[N+]([O-])c1ccc(F)nc1Cl + water (O): nitration of the aromatic ring with nitric acid | -86.9 | -81.5
COC(=O)c1ccc2nc(CO)[nH]c2c1 + chlorine (ClCl) -> O=C(OCCl)c1ccc2nc(CO)[nH]c2c1 + hydrogen chloride (Cl): chlorination of a saturated carbon | -113.4 | -111.8
COC(NC(=O)c1ccccc1)C(=O)O + chlorine (ClCl) -> O=C(NC(OCCl)C(=O)O)c1ccccc1 + hydrogen chloride (Cl): chlorination of a saturated carbon | -133.5 | -129.5